# Bonds broken and formed (computed, gas phase, 298.15 K, bond dissociation enthalpies in kJ/mol, ±2 kJ/mol)

C=CCC(C=O)C(N)=O + ClCl (chlorine) → NC(=O)C(Cl)C=O + C=CCCl
Broken: C-C in C=CCC(C=O)C(N)=O 271.0, Cl-Cl in ClCl (chlorine) 242.0
Formed: C-Cl in NC(=O)C(Cl)C=O 288.3, C-Cl in C=CCCl 290.4
ΔH = 513.0 - 578.7 = -65.7 kJ/mol

COc1ccnc(S)n1 + [H][H] (hydrogen) → CO (methanol) + Sc1ncccn1
Broken: O-C in COc1ccnc(S)n1 446.0, H-H in [H][H] (hydrogen) 435.4
Formed: O-H in CO (methanol) 438.1, C-H in Sc1ncccn1 447.3
ΔH = 881.4 - 885.4 = -4.0 kJ/mol

O=C1OC(O)CC1Cl + Cl (hydrogen chloride) → O=C1OC(O)CC1(Cl)Cl + [H][H] (hydrogen)
Broken: C-H in O=C1OC(O)CC1Cl 378.3, Cl-H in Cl (hydrogen chloride) 431.1
Formed: C-Cl in O=C1OC(O)CC1(Cl)Cl 288.9, H-H in [H][H] (hydrogen) 435.4
ΔH = 809.4 - 724.3 = 85.1 kJ/mol